## Computed heats of reaction (gas phase, 298.15 K, ±0.03 eV)

reaction: type; reaction enthalpy (eV); ΔG (eV)
CC(=O)OC=CB(O)O + hydrogen chloride (Cl) → CC(=O)OC(Cl)CB(O)O: addition of hydrogen chloride to the C=C bond; -0.556; -0.076
NNC(=O)NC(N)=O + water (O) → NC(=O)O + NNC(N)=O: hydrolysis of the C(=O)-N bond; 0.128; 0.070
COc1cnc[nH]1 + chlorine (ClCl) → COc1[nH]cnc1Cl + hydrogen chloride (Cl): chlorination of the aromatic ring; -1.104; -1.090
COC(CC(N)=O)OC + methane (C) → CCC(OC)OC + formamide (NC=O): exchange of groups with methane; 0.391; 0.287
c1ccc(C2CN2)cc1 + chlorine (ClCl) → ClC1NC1c1ccccc1 + hydrogen chloride (Cl): chlorination of a saturated carbon; -1.314; -1.292
NCC1(F)CCCCC1 + chlorine (ClCl) → NCC1(F)CCCC(Cl)C1 + hydrogen chloride (Cl): chlorination of a saturated carbon; -1.384; -1.363
CS(=O)(=O)OCC=O + methane (C) → acetaldehyde (CC=O) + methyl methanesulfonate (COS(C)(=O)=O): exchange of groups with methane; 0.086; -0.050
CCCCC(F)Br + ammonia (N) → CCCCC(N)F + hydrogen bromide (Br): exchange of bromine for amino; -0.206; -0.175